Bond lengths and angles, calculated (isolated molecules, atoms numbered as in the SMILES, hydrogens last)

CC(=O)C/C=C(\O)Cc1ccc(C#N)cc1

bond: length (Å)
C1-C2: 1.499
C2=O3: 1.219
C2-C4: 1.514
C4-C5: 1.510
C5=C6: 1.341
C6-O7: 1.353
C6-C8: 1.500
C8-C9: 1.508
C9:C10: 1.394
C10:C11: 1.387
C11:C12: 1.395
C12-C13: 1.434
C13#N14: 1.158
C12:C15: 1.396
C15:C16: 1.387
C16:C9: 1.395

angle: value (degrees)
C1-C2-O3: 122.0
C1-C2-C4: 118.1
O3-C2-C4: 119.9
C2-C4-C5: 109.1
C4-C5-C6: 123.1
C5-C6-O7: 124.7
C5-C6-C8: 123.5
O7-C6-C8: 111.8
C6-C8-C9: 111.7
C8-C9-C10: 120.2
C8-C9-C16: 120.8
C10-C9-C16: 119.0
C9-C10-C11: 120.9
C10-C11-C12: 119.5

CC(=O)C/C=C(/O)Cc1ccccc1

bond: length (Å)
C1-C2: 1.505
C2=O3: 1.213
C2-C4: 1.517
C4-C5: 1.508
C5=C6: 1.337
C6-O7: 1.367
C6-C8: 1.504
C8-C9: 1.510
C9:C10: 1.397
C10:C11: 1.389
C11:C12: 1.393
C12:C13: 1.388
C13:C14: 1.394
C14:C9: 1.394

angle: value (degrees)
C1-C2-O3: 122.1
C1-C2-C4: 116.7
O3-C2-C4: 121.2
C2-C4-C5: 109.0
C4-C5-C6: 124.2
C5-C6-O7: 118.5
C5-C6-C8: 126.0
O7-C6-C8: 115.4
C6-C8-C9: 111.4
C8-C9-C10: 120.1
C8-C9-C14: 120.8
C10-C9-C14: 119.0
C9-C10-C11: 120.3
C10-C11-C12: 120.4

CC(=O)CC/C(O)=C/B(O)O

bond: length (Å)
C1-C2: 1.506
C2=O3: 1.211
C2-C4: 1.516
C4-C5: 1.526
C5-C6: 1.496
C6-O7: 1.352
C6=C8: 1.350
C8-B9: 1.535
B9-O10: 1.380
B9-O11: 1.367

angle: value (degrees)
C1-C2-O3: 121.9
C1-C2-C4: 116.1
O3-C2-C4: 121.9
C2-C4-C5: 113.0
C4-C5-C6: 111.2
C5-C6-O7: 110.9
C5-C6-C8: 124.8
O7-C6-C8: 124.3
C6-C8-B9: 123.8
C8-B9-O10: 118.5
C8-B9-O11: 125.1
O10-B9-O11: 116.4

CC(=O)CC/C(O)=C\C(=O)O

bond: length (Å)
C1-C2: 1.502
C2=O3: 1.218
C2-C4: 1.509
C4-C5: 1.526
C5-C6: 1.501
C6-O7: 1.344
C6=C8: 1.348
C8-C9: 1.454
C9=O10: 1.214
C9-O11: 1.354

angle: value (degrees)
C1-C2-O3: 121.2
C1-C2-C4: 116.7
O3-C2-C4: 122.1
C2-C4-C5: 114.6
C4-C5-C6: 113.4
C5-C6-O7: 116.5
C5-C6-C8: 125.7
O7-C6-C8: 117.8
C6-C8-C9: 123.9
C8-C9-O10: 128.2
C8-C9-O11: 110.9
O10-C9-O11: 120.9

CC(=O)CC/C(O)=C\C(F)(F)F

bond: length (Å)
C1-C2: 1.502
C2=O3: 1.217
C2-C4: 1.509
C4-C5: 1.529
C5-C6: 1.503
C6-O7: 1.347
C6=C8: 1.340
C8-C9: 1.482
C9-F10: 1.348
C9-F11: 1.352
C9-F12: 1.337

angle: value (degrees)
C1-C2-O3: 121.2
C1-C2-C4: 116.6
O3-C2-C4: 122.2
C2-C4-C5: 115.2
C4-C5-C6: 114.0
C5-C6-O7: 116.7
C5-C6-C8: 124.8
O7-C6-C8: 118.4
C6-C8-C9: 123.5
C8-C9-F10: 113.9
C8-C9-F11: 113.3
C8-C9-F12: 110.5
F10-C9-F11: 105.3
F10-C9-F12: 106.7

CC(=O)CC/C(O)=C/C(N)=O

bond: length (Å)
C1-C2: 1.505
C2=O3: 1.211
C2-C4: 1.516
C4-C5: 1.525
C5-C6: 1.494
C6-O7: 1.334
C6=C8: 1.353
C8-C9: 1.454
C9-N10: 1.355
C9=O11: 1.240

angle: value (degrees)
C1-C2-O3: 122.0
C1-C2-C4: 116.1
O3-C2-C4: 121.9
C2-C4-C5: 113.0
C4-C5-C6: 111.2
C5-C6-O7: 113.2
C5-C6-C8: 123.8
O7-C6-C8: 123.0
C6-C8-C9: 120.1
C8-C9-N10: 117.0
C8-C9-O11: 122.6
N10-C9-O11: 120.4